Bond dissociation enthalpy by substituent, computed (isolated molecules, 298.15 K, machine-learned potential, ±2 kJ/mol)

{"substituent": "hydroxy", "molecule": "Nc1cccc(C(=O)CO)c1", "product": "Nc1c[c]ccc1 + O=[C]CO", "bond_dissociation_enthalpy_kj_per_mol": 424}
{"substituent": "cyclopropyl", "molecule": "Nc1cccc(C(=O)CC2CC2)c1", "product": "Nc1c[c]ccc1 + O=[C]CC1CC1", "bond_dissociation_enthalpy_kj_per_mol": 410}
{"substituent": "formyl", "molecule": "Nc1cccc(C(=O)CC=O)c1", "product": "Nc1c[c]ccc1 + O=[C]CC=O", "bond_dissociation_enthalpy_kj_per_mol": 415}
{"substituent": "H", "molecule": "CC(=O)c1cccc(N)c1", "product": "C[C]=O + Nc1c[c]ccc1", "bond_dissociation_enthalpy_kj_per_mol": 410}
{"substituent": "nitro", "molecule": "Nc1cccc(C(=O)C[N+](=O)[O-])c1", "product": "Nc1c[c]ccc1 + O=[C]C[N+](=O)[O-]", "bond_dissociation_enthalpy_kj_per_mol": 419}
{"substituent": "cyano", "molecule": "N#CCC(=O)c1cccc(N)c1", "product": "N#CC[C]=O + Nc1c[c]ccc1", "bond_dissociation_enthalpy_kj_per_mol": 420}
{"substituent": "methyl", "molecule": "CCC(=O)c1cccc(N)c1", "product": "CC[C]=O + Nc1c[c]ccc1", "bond_dissociation_enthalpy_kj_per_mol": 411}
{"substituent": "acetamido", "molecule": "CC(=O)NCC(=O)c1cccc(N)c1", "product": "CC(=O)NC[C]=O + Nc1c[c]ccc1", "bond_dissociation_enthalpy_kj_per_mol": 424}
{"substituent": "vinyl", "molecule": "C=CCC(=O)c1cccc(N)c1", "product": "C=CC[C]=O + Nc1c[c]ccc1", "bond_dissociation_enthalpy_kj_per_mol": 410}
{"substituent": "dimethylamino", "molecule": "CN(C)CC(=O)c1cccc(N)c1", "product": "CN(C)C[C]=O + Nc1c[c]ccc1", "bond_dissociation_enthalpy_kj_per_mol": 402}
{"substituent": "phenyl", "molecule": "Nc1cccc(C(=O)Cc2ccccc2)c1", "product": "Nc1c[c]ccc1 + O=[C]Cc1ccccc1", "bond_dissociation_enthalpy_kj_per_mol": 412}
{"substituent": "ethyl", "molecule": "CCCC(=O)c1cccc(N)c1", "product": "CCC[C]=O + Nc1c[c]ccc1", "bond_dissociation_enthalpy_kj_per_mol": 410}

{"substituent": "H", "molecule": "COC(=O)OCC(C)=O", "product": "C[O] + CC(=O)CO[C]=O", "bond_dissociation_enthalpy_kj_per_mol": 434}
{"substituent": "4-methylphenyl", "molecule": "CC(=O)COC(=O)OCc1ccc(C)cc1", "product": "CC(=O)CO[C]=O + Cc1ccc(C[O])cc1", "bond_dissociation_enthalpy_kj_per_mol": 438}
{"substituent": "ethyl", "molecule": "CCCOC(=O)OCC(C)=O", "product": "CCC[O] + CC(=O)CO[C]=O", "bond_dissociation_enthalpy_kj_per_mol": 435}
{"substituent": "methyl", "molecule": "CCOC(=O)OCC(C)=O", "product": "CC[O] + CC(=O)CO[C]=O", "bond_dissociation_enthalpy_kj_per_mol": 435}
{"substituent": "2-thienyl", "molecule": "CC(=O)COC(=O)OCc1cccs1", "product": "CC(=O)CO[C]=O + [O]Cc1cccs1", "bond_dissociation_enthalpy_kj_per_mol": 438}
{"substituent": "trimethylsilyl", "molecule": "CC(=O)COC(=O)OC[Si](C)(C)C", "product": "CC(=O)CO[C]=O + C[Si](C)(C)C[O]", "bond_dissociation_enthalpy_kj_per_mol": 398}
{"substituent": "phenoxy", "molecule": "CC(=O)COC(=O)OCOc1ccccc1", "product": "CC(=O)CO[C]=O + [O]COc1ccccc1", "bond_dissociation_enthalpy_kj_per_mol": 423}

{"substituent": "4-nitrophenyl", "molecule": "O=C(C[SiH3])Cc1ccc([N+](=O)[O-])cc1", "product": "O=[C]Cc1ccc([N+](=O)[O-])cc1 + [CH2][SiH3]", "bond_dissociation_enthalpy_kj_per_mol": 351}
{"substituent": "4-fluorophenyl", "molecule": "O=C(C[SiH3])Cc1ccc(F)cc1", "product": "O=[C]Cc1ccc(F)cc1 + [CH2][SiH3]", "bond_dissociation_enthalpy_kj_per_mol": 351}
{"substituent": "phenyl", "molecule": "O=C(C[SiH3])Cc1ccccc1", "product": "O=[C]Cc1ccccc1 + [CH2][SiH3]", "bond_dissociation_enthalpy_kj_per_mol": 351}
{"substituent": "hydroxy", "molecule": "O=C(CO)C[SiH3]", "product": "O=[C]CO + [CH2][SiH3]", "bond_dissociation_enthalpy_kj_per_mol": 360}
{"substituent": "H", "molecule": "CC(=O)C[SiH3]", "product": "C[C]=O + [CH2][SiH3]", "bond_dissociation_enthalpy_kj_per_mol": 345}
{"substituent": "acetamido", "molecule": "CC(=O)NCC(=O)C[SiH3]", "product": "CC(=O)NC[C]=O + [CH2][SiH3]", "bond_dissociation_enthalpy_kj_per_mol": 359}
{"substituent": "oxiranyl", "molecule": "O=C(C[SiH3])CC1CO1", "product": "O=[C]CC1CO1 + [CH2][SiH3]", "bond_dissociation_enthalpy_kj_per_mol": 350}
{"substituent": "4-methylphenyl", "molecule": "Cc1ccc(CC(=O)C[SiH3])cc1", "product": "Cc1ccc(C[C]=O)cc1 + [CH2][SiH3]", "bond_dissociation_enthalpy_kj_per_mol": 351}